# Acidities (computed, gas phase, 298.15 K, from a machine-learned potential, ±0.6 kcal/mol)

## O=CCC(=O)Cc1ccccc1

ion formed	atom	deprotonation enthalpy (kcal/mol)
O=C[CH-]C(=O)Cc1ccccc1	C	334.8
O=CCC(=O)[CH-]c1ccccc1	C	340.6

## COCN(C)C(=O)Cc1ccncc1

ion formed	atom	deprotonation enthalpy (kcal/mol)
COCN(C)C(=O)[CH-]c1ccncc1	C	344.5

## Cc1ccc2nc(C(C)(C)C)[nH]c2c1

ion formed	atom	deprotonation enthalpy (kcal/mol)
Cc1ccc2nc(C(C)(C)C)[n-]c2c1	N	341.0